# Calculated enthalpies of homolysis of C=CCOC(=O)c1cccc(C(=O)O)c1 (gas phase, 298.15 K, machine-learned potential, ±0.03 eV)

bond: radicals formed; enthalpy of homolysis (eV)
- C-O: [CH2]C=C (allyl radical) + [O]C(=O)c1cccc(C(=O)O)c1; 3.235
- C-H: C=C[CH]OC(=O)c1cccc(C(=O)O)c1 + [H] (hydrogen atom); 3.607
- C-C: [CH]=C (vinyl radical) + [CH2]OC(=O)c1cccc(C(=O)O)c1; 4.310
- C-O: C=CC[O] + O=[C]c1cccc(C(=O)O)c1; 4.378
- C-C: C=CCOC(=O)c1c[c]ccc1 + O=[C]O; 4.629
- C-C: C=CCO[C]=O + O=C(O)c1c[c]ccc1; 4.664
- C-H: C=[C]COC(=O)c1cccc(C(=O)O)c1 + [H] (hydrogen atom); 4.756
- O-H: C=CCOC(=O)c1cccc(C([O])=O)c1 + [H] (hydrogen atom); 4.759
- C-O: C=CCOC(=O)c1cccc([C]=O)c1 + [OH] (hydroxyl radical); 4.759
- C-H: [CH]=CCOC(=O)c1cccc(C(=O)O)c1 + [H] (hydrogen atom); 4.828
- C-H: C=CCOC(=O)c1c[c]cc(C(=O)O)c1 + [H] (hydrogen atom); 4.917
- C-H: C=CCOC(=O)c1[c]ccc(C(=O)O)c1 + [H] (hydrogen atom); 4.942
- C-H: C=CCOC(=O)c1cc[c]c(C(=O)O)c1 + [H] (hydrogen atom); 4.947
- C-H: C=CCOC(=O)c1[c]c(C(=O)O)ccc1 + [H] (hydrogen atom); 4.972